# Electron affinities of radicals (calculated, gas phase, 298.15 K, machine-learned potential, ±0.5 kcal/mol)

radical: anion, electron affinity (kcal/mol)
N[C](C(=O)O)C1CO1: N[C-](C(=O)O)C1CO1, 30.3
N[C](Br)C(=O)O: N[C-](Br)C(=O)O, 36.4
N[C](C(=O)O)C(F)F: N[C-](C(=O)O)C(F)F, 44.3
NC(=O)C([N]Oc1ccccc1)C(=O)O: NC(=O)C([N-]Oc1ccccc1)C(=O)O, 50.7
NC(=O)N[C](Oc1ccccc1)C(=O)O: NC(=O)N[C-](Oc1ccccc1)C(=O)O, 52.3
NC(=O)[C](NC1CC1)C(=O)O: NC(=O)[C-](NC1CC1)C(=O)O, 52.6
NC(=O)[N]C(Oc1ccccc1)C(=O)O: NC(=O)[N-]C(Oc1ccccc1)C(=O)O, 86.3
NC(C([O])=O)C1CO1: NC(C(=O)[O-])C1CO1, 87.3
NC(C([O])=O)C(F)F: NC(C(=O)[O-])C(F)F, 93.2
NC(Br)C([O])=O: NC(Br)C(=O)[O-], 94.3
NC(=O)NC(Oc1ccccc1)C([O])=O: NC(=O)NC(Oc1ccccc1)C(=O)[O-], 97.5
NC(=O)C(NOc1ccccc1)C([O])=O: NC(=O)C(NOc1ccccc1)C(=O)[O-], 100.6